## Enthalpies of homolysis (computed, gas phase, 298.15 K, ±2 kJ/mol)

### COC(=O)c1cc2ccc(C(=O)O)cc2o1

bond,radicals formed,enthalpy of homolysis (kJ/mol)
C-H,COC(=O)c1[c]c2ccc(C(=O)O)cc2o1 + [H] (hydrogen atom),508
C-H,COC(=O)c1cc2ccc(C(=O)O)[c]c2o1 + [H] (hydrogen atom),487
C-H,COC(=O)c1cc2c[c]c(C(=O)O)cc2o1 + [H] (hydrogen atom),479
C-H,COC(=O)c1cc2[c]cc(C(=O)O)cc2o1 + [H] (hydrogen atom),477
C-C,CO[C]=O + O=C(O)c1ccc2c[c]oc2c1,471
O-H,COC(=O)c1cc2ccc(C([O])=O)cc2o1 + [H] (hydrogen atom),459
C-O,COC(=O)c1cc2ccc([C]=O)cc2o1 + [OH] (hydroxyl radical),458
C-C,COC(=O)c1cc2cc[c]cc2o1 + O=[C]O,448
C-O,C[O] (methoxy radical) + O=[C]c1cc2ccc(C(=O)O)cc2o1,420
C-H,[CH2]OC(=O)c1cc2ccc(C(=O)O)cc2o1 + [H] (hydrogen atom),416
C-O,[CH3] (methyl radical) + [O]C(=O)c1cc2ccc(C(=O)O)cc2o1,374

### CP(C)C1CCC1CN

bond,radicals formed,enthalpy of homolysis (kJ/mol)
C-H,CP(C)C1C[CH]C1CN + [H] (hydrogen atom),418
N-H,CP(C)C1CCC1C[NH] + [H] (hydrogen atom),417
C-H,CP(C)C1[CH]CC1CN + [H] (hydrogen atom),413
C-H,CP(C)C1CC[C]1CN + [H] (hydrogen atom),410
C-H,[CH2]P(C)C1CCC1CN + [H] (hydrogen atom),407
C-H,CP(C)[C]1CCC1CN + [H] (hydrogen atom),393
C-H,CP(C)C1CCC1[CH]N + [H] (hydrogen atom),382
C-N,[CH2]C1CCC1P(C)C + [NH2] (amino radical),354
C-C,CP(C)C1[CH]CC1 + [CH2]N,344
C-P,[CH3] (methyl radical) + C[P]C1CCC1CN,310
C-P,C[P]C + NCC1[CH]CC1,308

### CN1CC1

bond,radicals formed,enthalpy of homolysis (kJ/mol)
C-H,CN1[CH]C1 + [H] (hydrogen atom),437
C-H,[CH2]N1CC1 + [H] (hydrogen atom),402
C-N,[CH3] (methyl radical) + C1C[N]1,325